Calculated conformers (isolated molecules, atoms numbered as in the SMILES, hydrogens last, ±0.1 kcal/mol)

**CC(=O)C[C@H]1C[C@@H]1S**

{"conformer": "1", "shape": "C1-C2-C4-C5 -176°; C2-C4-C5-C6 -152°; C6-C7-S8-H18 -137°", "relative_energy_kcal_per_mol": 0.00}
{"conformer": "2", "shape": "C1-C2-C4-C5 177°; C2-C4-C5-C6 -157°; C6-C7-S8-H18 71°", "relative_energy_kcal_per_mol": 0.88}
{"conformer": "3", "shape": "C1-C2-C4-C5 -179°; C2-C4-C5-C6 88°; C6-C7-S8-H18 73°", "relative_energy_kcal_per_mol": 0.90}
{"conformer": "4", "shape": "C1-C2-C4-C5 -177°; C2-C4-C5-C6 87°; C6-C7-S8-H18 -143°", "relative_energy_kcal_per_mol": 0.92}
{"conformer": "5", "shape": "C1-C2-C4-C5 55°; C2-C4-C5-C6 -159°; C6-C7-S8-H18 75°", "relative_energy_kcal_per_mol": 0.95}

**CC(=O)C[C@H](Cl)c1ccccc1**

{"conformer": "1", "shape": "C1-C2-C4-C5 -130°; C2-C4-C5-Cl6 -173°; C4-C5-C7-C8 -108°", "relative_energy_kcal_per_mol": 0.00}
{"conformer": "2", "shape": "C1-C2-C4-C5 126°; C2-C4-C5-Cl6 -65°; C4-C5-C7-C8 60°", "relative_energy_kcal_per_mol": 0.26}
{"conformer": "3", "shape": "C1-C2-C4-C5 -45°; C2-C4-C5-Cl6 -58°; C4-C5-C7-C8 -114°", "relative_energy_kcal_per_mol": 1.25}
{"conformer": "4", "shape": "C1-C2-C4-C5 48°; C2-C4-C5-Cl6 178°; C4-C5-C7-C8 37°", "relative_energy_kcal_per_mol": 1.50}
{"conformer": "5", "shape": "C1-C2-C4-C5 -104°; C2-C4-C5-Cl6 62°; C4-C5-C7-C8 -90°", "relative_energy_kcal_per_mol": 3.13}

**CS(=O)(=O)CC(N)=C=O**

{"conformer": "1", "shape": "C1-S2-C5-C6 -72°; S2-C5-C6-N7 -76°; C5-C6-N7-H15 -160°", "relative_energy_kcal_per_mol": 0.00}
{"conformer": "2", "shape": "C1-S2-C5-C6 167°; S2-C5-C6-N7 -82°; C5-C6-N7-H15 -152°", "relative_energy_kcal_per_mol": 0.75}
{"conformer": "3", "shape": "C1-S2-C5-C6 -63°; S2-C5-C6-N7 85°; C5-C6-N7-H15 -126°", "relative_energy_kcal_per_mol": 0.86}
{"conformer": "4", "shape": "C1-S2-C5-C6 58°; S2-C5-C6-N7 -89°; C5-C6-N7-H15 126°", "relative_energy_kcal_per_mol": 0.88}

**C=C[C@](C)(CO)c1nncnc1NO**

{"conformer": "1", "shape": "C1-C2-C3-C4 4°; C2-C3-C5-O6 178°; C3-C5-O6-H23 70°; C2-C3-C7-N8 124°; N11-C12-N13-O14 -12°; hydrogen bond O6-H···N8 2.08 Å; hydrogen bond O14-H···N11 1.93 Å", "relative_energy_kcal_per_mol": 0.00}
{"conformer": "2", "shape": "C1-C2-C3-C4 -139°; C2-C3-C5-O6 -56°; C3-C5-O6-H23 46°; C2-C3-C7-N8 -66°; N11-C12-N13-O14 10°; hydrogen bond N13-H···O6 1.80 Å; hydrogen bond O14-H···N11 1.90 Å", "relative_energy_kcal_per_mol": 3.74}
{"conformer": "3", "shape": "C1-C2-C3-C4 -97°; C2-C3-C5-O6 -176°; C3-C5-O6-H23 -62°; C2-C3-C7-N8 -126°; N11-C12-N13-O14 11°; hydrogen bond O14-H···N11 1.92 Å", "relative_energy_kcal_per_mol": 4.59}
{"conformer": "4", "shape": "C1-C2-C3-C4 2°; C2-C3-C5-O6 175°; C3-C5-O6-H23 179°; C2-C3-C7-N8 3°; N11-C12-N13-O14 11°; hydrogen bond N13-H···O6 1.85 Å; hydrogen bond O14-H···N11 1.90 Å", "relative_energy_kcal_per_mol": 4.74}

**C=Cc1nsc2c1[C@H](C[N+](=O)[O-])[C@]2(NC)N(C)C**

{"conformer": "1", "shape": "C1-C2-C3-N4 174°; C7-C8-C9-N10 -178°; C8-C9-N10-O11 146°; C8-C13-N14-C15 157°; C8-C13-N16-C17 91°", "relative_energy_kcal_per_mol": 0.00}
{"conformer": "2", "shape": "C1-C2-C3-N4 172°; C7-C8-C9-N10 174°; C8-C9-N10-O11 -34°; C8-C13-N14-C15 57°; C8-C13-N16-C17 -149°", "relative_energy_kcal_per_mol": 0.61}
{"conformer": "3", "shape": "C1-C2-C3-N4 173°; C7-C8-C9-N10 -175°; C8-C9-N10-O11 -29°; C8-C13-N14-C15 163°; C8-C13-N16-C17 93°", "relative_energy_kcal_per_mol": 0.88}
{"conformer": "4", "shape": "C1-C2-C3-N4 1°; C7-C8-C9-N10 63°; C8-C9-N10-O11 -120°; C8-C13-N14-C15 159°; C8-C13-N16-C17 -140°", "relative_energy_kcal_per_mol": 1.15}
{"conformer": "5", "shape": "C1-C2-C3-N4 1°; C7-C8-C9-N10 62°; C8-C9-N10-O11 -122°; C8-C13-N14-C15 60°; C8-C13-N16-C17 -152°", "relative_energy_kcal_per_mol": 1.36}

**C=Cc1nsc2c1[C@H](C[N+](=O)[O-])[C@@]2(NC)N(C)C**

{"conformer": "1", "shape": "C1-C2-C3-N4 171°; C7-C8-C9-N10 178°; C8-C9-N10-O11 -85°; C8-C13-N14-C15 -168°; C8-C13-N16-C17 57°; hydrogen bond N14-H···O12 2.22 Å", "relative_energy_kcal_per_mol": 0.00}
{"conformer": "2", "shape": "C1-C2-C3-N4 3°; C7-C8-C9-N10 80°; C8-C9-N10-O11 -102°; C8-C13-N14-C15 -166°; C8-C13-N16-C17 60°", "relative_energy_kcal_per_mol": 1.79}
{"conformer": "3", "shape": "C1-C2-C3-N4 -2°; C7-C8-C9-N10 -170°; C8-C9-N10-O11 138°; C8-C13-N14-C15 -166°; C8-C13-N16-C17 58°", "relative_energy_kcal_per_mol": 2.32}
{"conformer": "4", "shape": "C1-C2-C3-N4 173°; C7-C8-C9-N10 180°; C8-C9-N10-O11 -29°; C8-C13-N14-C15 95°; C8-C13-N16-C17 161°", "relative_energy_kcal_per_mol": 2.54}